## Bonds broken and formed, computed (gas phase, 298.15 K, bond dissociation enthalpies in kJ/mol, ±2 kJ/mol)

CC(C)(C)CC=Cc1cccc(C(F)(F)F)c1 + C -> CC(C)(C)C + CC=Cc1cccc(C(F)(F)F)c1; broken C-C in CC(C)(C)CC=Cc1cccc(C(F)(F)F)c1 286, C-H in C 438; formed C-C in CC(C)(C)C 366, C-H in CC=Cc1cccc(C(F)(F)F)c1 348; ΔH 724 - 714 = 10 kJ/mol

N#CCC(=O)NCC(N)=O + S -> NC(=O)CNC(=O)CS + C#N; broken C-C in N#CCC(=O)NCC(N)=O 482, S-H in S 380; formed C-S in NC(=O)CNC(=O)CS 298, C-H in C#N 528; ΔH 862 - 826 = 36 kJ/mol